Conformers of O=C(O)C/C(=C/B(O)O)C1CC1, calculated (gas phase, atoms numbered as in the SMILES, hydrogens last, from a machine-learned potential, ±0.1 kcal/mol)

{"conformer": "1", "shape": "O1-C2-O3-H13 -2°; O1-C2-C4-C5 99°; C2-C4-C5-C6 86°; C5-C6-B7-O8 175°; C6-B7-O8-H17 -1°", "relative_energy_kcal_per_mol": 0.00}
{"conformer": "2", "shape": "O1-C2-O3-H13 1°; O1-C2-C4-C5 -71°; C2-C4-C5-C6 -106°; C5-C6-B7-O8 -12°; C6-B7-O8-H17 5°", "relative_energy_kcal_per_mol": 0.65}
{"conformer": "3", "shape": "O1-C2-O3-H13 1°; O1-C2-C4-C5 129°; C2-C4-C5-C6 129°; C5-C6-B7-O8 -178°; C6-B7-O8-H17 -179°", "relative_energy_kcal_per_mol": 0.67}
{"conformer": "4", "shape": "O1-C2-O3-H13 -1°; O1-C2-C4-C5 114°; C2-C4-C5-C6 -96°; C5-C6-B7-O8 157°; C6-B7-O8-H17 177°", "relative_energy_kcal_per_mol": 5.86}